# Calculated bond dissociation enthalpies (gas phase, 298.15 K, ±1.8 kJ/mol)

## CCC(N)Cl

bond  radicals formed                      bond dissociation enthalpy (kJ/mol)
N-H   CCC([NH])Cl + hydrogen atom, [H]     435.0
C-H   [CH2]CC(N)Cl + hydrogen atom, [H]    424.9
C-H   C[CH]C(N)Cl + hydrogen atom, [H]     409.8
C-H   CC[C](N)Cl + hydrogen atom, [H]      398.7
C-C   methyl radical, [CH3] + [CH2]C(N)Cl  376.7
C-N   CC[CH]Cl + amino radical, [NH2]      375.0
C-C   ethyl radical, [CH2]C + N[CH]Cl      365.4
C-Cl  CC[CH]N + chlorine atom, [Cl]        351.1

## CCCC(Cl)C(F)F

bond  radicals formed                           bond dissociation enthalpy (kJ/mol)
C-F   CCCC(Cl)[CH]F + fluorine atom, [F]        497.4
C-H   [CH2]CCC(Cl)C(F)F + hydrogen atom, [H]    423.3
C-H   CCCC(Cl)[C](F)F + hydrogen atom, [H]      422.0
C-H   C[CH]CC(Cl)C(F)F + hydrogen atom, [H]     415.7
C-H   CC[CH]C(Cl)C(F)F + hydrogen atom, [H]     414.1
C-H   CCC[C](Cl)C(F)F + hydrogen atom, [H]      405.3
C-C   CCC[CH]Cl + F[CH]F                        381.6
C-C   [CH2]CC + FC(F)[CH]Cl                     376.5
C-C   methyl radical, [CH3] + [CH2]CC(Cl)C(F)F  376.5
C-C   ethyl radical, [CH2]C + [CH2]C(Cl)C(F)F   374.7
C-Cl  CCC[CH]C(F)F + chlorine atom, [Cl]        351.1

## COCC(C)Cl

bond  radicals formed                      bond dissociation enthalpy (kJ/mol)
C-H   [CH2]C(Cl)COC + hydrogen atom, [H]   427.8
C-H   COC[C](C)Cl + hydrogen atom, [H]     405.7
C-H   [CH2]OCC(C)Cl + hydrogen atom, [H]   403.9
C-H   CO[CH]C(C)Cl + hydrogen atom, [H]    391.7
C-C   COC[CH]Cl + methyl radical, [CH3]    377.2
C-Cl  C[CH]COC + chlorine atom, [Cl]       359.1
C-O   methoxy radical, C[O] + [CH2]C(C)Cl  357.2
C-C   [CH2]OC + C[CH]Cl                    355.3
C-O   methyl radical, [CH3] + CC(Cl)C[O]   349.8